Hydrolysis of the C(=O)-O bond with O by substituent, computed (gas phase, 298.15 K, machine-learned potential, ±0.6 kcal/mol):

| substituent | molecule | product | reaction enthalpy (kcal/mol) |
| --- | --- | --- | --- |
| H | C=CC(OC(C)=O)C(N)=O | C=CC(O)C(N)=O + CC(=O)O | -0.4 |
| mercapto | C=CC(OC(=O)CS)C(N)=O | C=CC(O)C(N)=O + O=C(O)CS | 1.0 |
| methylthio | C=CC(OC(=O)CSC)C(N)=O | C=CC(O)C(N)=O + CSCC(=O)O | 2.8 |
| 4-aminophenyl | C=CC(OC(=O)Cc1ccc(N)cc1)C(N)=O | C=CC(O)C(N)=O + Nc1ccc(CC(=O)O)cc1 | 3.1 |
| cyclopropyl | C=CC(OC(=O)CC1CC1)C(N)=O | C=CC(O)C(N)=O + O=C(O)CC1CC1 | -0.3 |
| allyl | C=CCCC(=O)OC(C=C)C(N)=O | C=CC(O)C(N)=O + C=CCCC(=O)O | 0.8 |
| 4-chlorophenyl | C=CC(OC(=O)Cc1ccc(Cl)cc1)C(N)=O | C=CC(O)C(N)=O + O=C(O)Cc1ccc(Cl)cc1 | 2.2 |
| methylsulfonyl | C=CC(OC(=O)CS(C)(=O)=O)C(N)=O | C=CC(O)C(N)=O + CS(=O)(=O)CC(=O)O | 3.5 |